Bond dissociation enthalpies (calculated, gas phase, 298.15 K, ±0.4 kcal/mol)

SN1CCCO1

bond: radicals formed; bond dissociation enthalpy (kcal/mol)
N-S: [SH] + C1C[N]OC1; 45.0
S-H: [S]N1CCCO1 + [H]; 70.9
C-H: SN1[CH]CCO1 + [H]; 93.7
C-H: SN1CC[CH]O1 + [H]; 94.5
C-H: SN1C[CH]CO1 + [H]; 98.8

[SiH3]N1CCCO1

N-Si: [SiH3] + C1C[N]OC1; 72.2
Si-H: [SiH2]N1CCCO1 + [H]; 89.4
C-H: [SiH3]N1[CH]CCO1 + [H]; 90.8
C-H: [SiH3]N1CC[CH]O1 + [H]; 94.2
C-H: [SiH3]N1C[CH]CO1 + [H]; 99.2